**Bonds broken and formed, computed (isolated molecules, 298.15 K, bond dissociation enthalpies in kcal/mol, ±0.6 kcal/mol)**

c1ccc(COC23CNCCC2CCSC3)cc1 + hydrogen ([H][H]) → benzene (c1ccccc1) + COC12CNCCC1CCSC2: ΔH -7.0 kcal/mol
  broken: C-C in c1ccc(COC23CNCCC2CCSC3)cc1 98.3, H-H in hydrogen ([H][H]) 104.1
  formed: C-H in benzene (c1ccccc1) 112.6, C-H in COC12CNCCC1CCSC2 96.8

O=C(CO)C(O)c1ccccc1 + methane (C) → CCC(=O)C(O)c1ccccc1 + water (O): ΔH -9.9 kcal/mol
  broken: C-O in O=C(CO)C(O)c1ccccc1 88.7, C-H in methane (C) 104.7
  formed: C-C in CCC(=O)C(O)c1ccccc1 84.7, O-H in water (O) 118.6

C=NCS + water (O) → C=NCO + hydrogen sulfide (S): ΔH 5.0 kcal/mol
  broken: C-S in C=NCS 61.6, O-H in water (O) 118.6
  formed: C-O in C=NCO 84.3, S-H in hydrogen sulfide (S) 90.9